Heats of reaction, calculated (isolated molecules, 298.15 K, ±0.8 kcal/mol)

reaction	type	ΔH (kcal/mol)
C=CC(Cc1ccccc1)OC(=O)CC(=C)C + O -> C=CC(Cc1ccccc1)OC(=O)CC(C)CO	addition of water to the C=C bond	-7.1
C=CC(Cc1ccccc1)OC(=O)CCC(=O)O + ClCl -> C=CC(OC(=O)CCC(=O)O)C(Cl)c1ccccc1 + Cl	chlorination of a saturated carbon	-27.5
C=CC(Cl)OC(=O)CC + Br -> CCC(=O)OC(Cl)CCBr	addition of hydrogen bromide to the C=C bond	-18.9
C=CC(Cl)OC(=O)CNC(C)=O + C=CC=C -> CC(=O)NCC(=O)OC(Cl)C1CC=CCC1	Diels-Alder reaction with 1,3-butadiene	-41.8
C=CC(Cl)OC(=O)Cc1cccs1 + [H][H] -> CCC(Cl)OC(=O)Cc1cccs1	hydrogenation of the C=C bond	-33.2
C=CC(F)OC(=O)CF + O -> O=C(CF)OC(F)CCO	addition of water to the C=C bond	-11.1
C=CC(F)OC(=O)Cc1ccncc1 + C=CC=C -> O=C(Cc1ccncc1)OC(F)C1CC=CCC1	Diels-Alder reaction with 1,3-butadiene	-42.1
C=CC(F)OC(C)=O + Br -> CC(=O)OC(F)C(C)Br	addition of hydrogen bromide to the C=C bond	-19.5